Molecules heated until they break, 1.5 ps at each temperature, computed

SMILES,first breaks at (K),bonds broken,pieces
C(#CC1CC1)PC12CC([SiH]3O[SiH2]O[Si](C45CC(PC#CC6CC6)(C4)C5)(C45CC(PC#CC6CC6)(C4)C5)O3)(C1)C2,3200,"8 C–C, O–Si and Si–H","C21H27O3P2Si3, C8H10P and CH2"
COSc1ccc(NC(=O)C2CC23CC3C(=O)Nc2ccc(SOC)cc2)cc1,4000,"2 C–C, 3 C–H and O–S","C20H20N2O3S2, CO and 2 H"
NOC(=O)c1cc2ccc3c(C(=O)ON)cc(C(=O)ON)c4ccc(c1C(=O)ON)c2c34,2500,C–O,C20H12N3O7 and H2NO
O=C(OSCl)B1NBNBN1C(=O)OSCl,2500,B–C and C–O,CH4B3Cl2N3O3S2 and CO
O=C(CNO)c1sc(C(=O)CNO)c(C(=O)CNO)c1C(=O)CNO,3200,2 C–C and 2 N–O,"C10H8N2O6S, 2 CH3N and 2 HO"
O=C(OPO)C(=O)C12CC(C(=O)C(=O)OPO)(C1)C2,3200,"4 C–C, 2 C–O and 2 P–H","C5H6, 2 PHO2, 4 CO and 2 H"
CC(C)(N)SSC12C3C4C1C1(SSC(C)(C)N)C2C3(SSC(C)(C)N)C41SSC(C)(C)N,1800,2 C–S and 2 N–H,C14H22N2S8 and 2 C3H7N
C1C2CC3CC1CC(NNPN[PH]1=N[PH2]=N[PH](NPNNC45CC6CC(CC(C6)C4)C5)=N1)(C2)C3,3200,N–H and N–P,C10H26N7P5 and C10H16N2
CC(C)(NC(=O)C(F)(F)[SiH2]C(F)(F)C(=O)NC(C)(C)C(F)(F)F)C(F)(F)F,4000,"C–C, 2 C–F, C–N and C–Si","C6H9F6NOSi, C3H7N, CF3, C2O and F"
CC(C)(C)c1ccc2c(c1)C1(C(C)(C)C)c3ccccc3C2(C(C)(C)C)c2cc(C(C)(C)C)ccc21,3200,C–C,C35H43 and CH3
CC(C)(C#CC1COCCOC(OOSSC=O)CO1)C(=O)O,1000,C–C and O–O,C12H17O6 and CHO2S2
CC(C)(C)NC(=O)C12C3(SCS)C4(C#N)C5(Br)C(C41C(F)(F)P)C2(C(C)(C)C(=O)C1CC1)C53C#C/C=C/Br,3200,Br–C and 9 C–C,C23H24BrF2N2OPS2 and C4H5BrO
FC(F)(F)c1ccc(PNN[SiH](NNPc2ccc(C(F)(F)F)cc2)NNPc2ccc(C(F)(F)F)cc2)cc1,3200,"C–P, N–N, N–P and Si–H","C7H11F3N5PSi, C7H5F3P, C7H4F3 and PH2N"
O=C(O)C#CC([SiH2]C#COOC1CC1)C(F)(F)c1ccccc1,1000,C–C and O–O,C13H9F2O3Si and C3H5O
ON[SiH2]P1(S)=N[PH](CBOF)=N[PH2]=N1,1800,F–O,CH11BN4O2P3SSi and F
CC(C)(c1ccc(PN)cc1)C1CCCC(N/C=C/SS)C1,4000,C–C and C–N,C15H23NP and C2H4NS2
O=Cc1ccc(/N=N/OC2COC(O/N=N/c3ccc(C=O)cc3)COC(O/N=N/c3ccc(C=O)cc3)CO2)cc1,2500,"C–C, 2 C–N, C–O and 2 N–O","C12H12N2O6, 2 C7H5O, CH2O and 2 N2"
O=C(Cl)OC12C3C4C1C1(OC(=O)Cl)C4(OC(=O)Cl)C3C21OC(=O)Cl,4000,"5 C–C, C–Cl, 2 C–H and C–O","C11H3Cl3O6, CO2 (carbon dioxide) and HCl"
O=C(O)OC(=O)c1cc2ccc3ccc(C(=O)OC(=O)O)c4ccc(c1)c2c34,2500,2 C–O,"C19H9O5, CO2 and HO"
FC(F)(S)SS[SiH]1O[SiH2]O[Si](SSC(F)(F)S)(SSC(F)(F)S)O1,none up to 4000,none,C3H6F6O3S9Si3

---

| SMILES | first breaks at (K) | bonds broken | pieces |
| --- | --- | --- | --- |
| N#CC1CC(C#N)C1C#N | 3200 | 2 C–C | C4H2N2 and C3H3N |
| [N-]=[N+]=NC12CC(OC3CC3)(C1)C2 | 3200 | 2 C–C and N=N | C8H11NO and N2 (nitrogen) |
| C1CCC(CC2C(CC3CCCCC3)C(CC3CCCCC3)C2CC2CCCCC2)CC1 | 4000 | 10 C–C and C–H | C12H20, C7H13, C5H8, 3 C2H4 (ethylene), C2H2 and H |
| FC(F)(F)OC(F)(F)NP1(NC(F)(F)OC(F)(F)F)=NP(NC(F)(F)OC(F)(F)F)(NC(F)(F)OC(F)(F)F)=NP(NC(F)(F)OC(F)(F)F)(NC(F)(F)OC(F)(F)F)=N1 | 3200 | 2 C–F, 2 C–O and 3 N–H | C10H4F24N9O4P3, 2 CF2O, HF, F and H |